Calculated reaction enthalpies from bond strengths (isolated molecules, 298.15 K, bond dissociation enthalpies in kJ/mol, ±3 kJ/mol):

NCCNC(=O)NCc1ccccc1 + OO → NCCNO + O=C(O)NCc1ccccc1
Broken: N-C in NCCNC(=O)NCc1ccccc1 397.4, O-O in OO 209.5
Formed: N-O in NCCNO 261.9, C-O in O=C(O)NCc1ccccc1 457.1
ΔH = 606.9 - 719.0 = -112.1 kJ/mol